Geometry of NCO/N=C/[C@H]1N[C@@H](C#C[C@@]2(NCF)C[C@H]2O)[C@H]2NCC[C@H]2CO1, C15H24FN5O3 (computed, isolated molecules, Å, at the energy minimum)

Rotational constants (GHz): 0.291, 0.128, 0.103

48
NCO/N=C/[C@H]1N[C@@H](C#C[C@@]2(NCF)C[C@H]2O)[C@H]2NCC[C@H]2CO1 C15H24FN5O3
H -0.64 3.02 -2.04
H -4.80 1.78 2.72
H 1.50 1.29 -3.35
H -2.74 2.94 2.73
N 2.80 -2.46 -0.10
H 0.89 0.89 -0.79
H -1.57 -1.63 -1.43
H 0.65 -0.76 -4.60
H -5.32 0.73 4.09
H 0.45 -2.94 -2.16
C -0.94 -0.94 -0.87
N 4.80 -1.33 1.69
H -1.24 1.70 4.22
H -3.20 -0.24 4.10
C 0.46 1.61 -3.28
C -0.44 0.37 -3.14
O 4.06 -3.00 0.10
C 4.48 -2.69 1.44
H -1.07 2.10 0.56
C -1.98 -0.08 1.42
H 3.99 -0.74 1.57
H 3.69 -3.00 2.12
C 2.38 -2.67 -1.28
F -4.10 2.25 4.55
H -1.33 0.47 -3.76
H -0.18 1.22 2.80
C 0.25 2.38 -1.98
C -2.34 0.77 2.53
C 0.26 -0.90 -3.59
C -0.87 0.40 -1.65
H 5.52 -1.01 1.06
N 0.33 -1.60 -0.61
H 5.36 -3.32 1.58
N 0.00 1.36 -0.96
C -4.49 1.25 3.62
O -1.69 2.70 1.01
H 0.91 -1.14 0.07
H -1.88 0.82 -1.60
C -1.56 -0.60 0.42
C -1.16 1.50 3.17
H 0.23 2.20 -4.17
N -3.46 0.35 3.32
H 2.98 -3.20 -2.01
O 1.37 -1.23 -2.77
H -0.43 -1.74 -3.62
C 1.05 -2.13 -1.71
C -2.07 2.25 2.26
H 1.09 3.01 -1.69